## Tautomers (computed, isolated molecules, 298.15 K, ±0.2 to 0.9 kcal/mol)

| tautomer A | tautomer B | ΔH (A to B) (kcal/mol) | ΔG (A to B) (kcal/mol) |
| --- | --- | --- | --- |
| CC(F)CCC(=N)O | CC(F)CCC(N)=O | -12.2 | -13.1 |
| CC(F)CC=C(N)O | CC(F)CCC(N)=O | -22.1 | -23.5 |
| O=C(N=CNC1CCCCCC1)C(F)(F)c1nnon1 | O=C(NC=NC1CCCCCC1)C(F)(F)c1nnon1 | 0.5 | 0.2 |
| OC(=NC=NC1CCCCCC1)C(F)(F)c1nnon1 | O=C(NC=NC1CCCCCC1)C(F)(F)c1nnon1 | -8.4 | -8.9 |
| CCCN=O | CCC=NO | -15.4 | -15.1 |